Bond dissociation enthalpies, calculated (isolated molecules, 298.15 K, ±0.5 kcal/mol)

CC=C=CCC(C)=O

bond	radicals formed	bond dissociation enthalpy (kcal/mol)
C-H	[CH2]C(=O)CC=C=CC + [H] (hydrogen atom)	96.2
C-H	[CH2]C=C=CCC(C)=O + [H] (hydrogen atom)	88.9
C-H	CC=C=[C]CC(C)=O + [H] (hydrogen atom)	87.9
C-H	C[C]=C=CCC(C)=O + [H] (hydrogen atom)	86.6
C-C	CC=C=CC[C]=O + [CH3] (methyl radical)	84.1
C-H	CC=C=C[CH]C(C)=O + [H] (hydrogen atom)	80.8
C-C	[CH3] (methyl radical) + [CH]=C=CCC(C)=O	79.3
C-C	[CH]=C=CC + [CH2]C(C)=O	72.8
C-C	[CH2]C=C=CC + C[C]=O (acetyl radical)	70.2

N#CCC(Cl)CCCO

bond	radicals formed	bond dissociation enthalpy (kcal/mol)
C-C	[C]#N + [CH2]C(Cl)CCCO	119.6
O-H	N#CCC(Cl)CCC[O] + [H] (hydrogen atom)	105.6
C-H	N#CCC(Cl)C[CH]CO + [H] (hydrogen atom)	100.7
C-H	N#CCC(Cl)[CH]CCO + [H] (hydrogen atom)	98.8
C-H	N#CC[C](Cl)CCCO + [H] (hydrogen atom)	97.2
C-H	N#CCC(Cl)CC[CH]O + [H] (hydrogen atom)	95.2
C-O	[CH2]CCC(Cl)CC#N + [OH] (hydroxyl radical)	94.8
C-H	N#C[CH]C(Cl)CCCO + [H] (hydrogen atom)	94.1
C-C	[CH2]C(Cl)CC#N + [CH2]CO	90.7
C-C	N#CC[CH]Cl + [CH2]CCO	90.6
C-C	[CH2]CC(Cl)CC#N + [CH2]O	87.1
C-Cl	N#CC[CH]CCCO + [Cl] (chlorine atom)	85.0
C-C	[CH2]C#N + OCCC[CH]Cl	80.7

O=C(O)C1CC(=O)N(C(F)(F)F)C1

bond	radicals formed	bond dissociation enthalpy (kcal/mol)
C-F	O=C(O)C1CC(=O)N([C](F)F)C1 + [F] (fluorine atom)	125.2
O-H	[O]C(=O)C1CC(=O)N(C(F)(F)F)C1 + [H] (hydrogen atom)	110.7
C-O	O=[C]C1CC(=O)N(C(F)(F)F)C1 + [OH] (hydroxyl radical)	110.2
C-N	O=C1CC(C(=O)O)C[N]1 + F[C](F)F	100.8
C-H	O=C(O)C1[CH]C(=O)N(C(F)(F)F)C1 + [H] (hydrogen atom)	95.8
C-H	O=C(O)C1[CH]N(C(F)(F)F)C(=O)C1 + [H] (hydrogen atom)	95.1
C-H	O=C(O)[C]1CC(=O)N(C(F)(F)F)C1 + [H] (hydrogen atom)	90.8
C-C	O=[C]O + O=C1C[CH]CN1C(F)(F)F	89.2

O=[N+]([O-])CC#CCC(F)(F)F

bond	radicals formed	bond dissociation enthalpy (kcal/mol)
C-F	O=[N+]([O-])CC#CC[C](F)F + [F] (fluorine atom)	127.5
C-C	[C]#CC[N+](=O)[O-] + [CH2]C(F)(F)F	127.2
C-C	[CH2][N+](=O)[O-] + [C]#CCC(F)(F)F	121.2
C-H	O=[N+]([O-])CC#C[CH]C(F)(F)F + [H] (hydrogen atom)	92.5
C-C	[CH2]C#CC[N+](=O)[O-] + F[C](F)F	87.9
C-H	O=[N+]([O-])[CH]C#CCC(F)(F)F + [H] (hydrogen atom)	87.8
C-N	O=[N+][O-] + [CH2]C#CCC(F)(F)F	45.4

CN(C)c1csc(CN)n1

bond	radicals formed	bond dissociation enthalpy (kcal/mol)
C-H	CN(C)c1[c]sc(CN)n1 + [H] (hydrogen atom)	111.7
N-H	CN(C)c1csc(C[NH])n1 + [H] (hydrogen atom)	100.8
C-N	C[N]C + NCc1n[c]cs1	100.0
C-C	CN(C)c1cs[c]n1 + [CH2]N	96.6
C-H	[CH2]N(C)c1csc(CN)n1 + [H] (hydrogen atom)	92.0
C-H	CN(C)c1csc([CH]N)n1 + [H] (hydrogen atom)	76.6
C-N	[CH2]c1nc(N(C)C)cs1 + [NH2] (amino radical)	71.1
C-N	[CH3] (methyl radical) + C[N]c1csc(CN)n1	69.7

Fc1ncccc1Br

bond	radicals formed	bond dissociation enthalpy (kcal/mol)
C-F	[F] (fluorine atom) + Brc1[c]nccc1	125.2
C-H	Fc1nc[c]cc1Br + [H] (hydrogen atom)	114.7
C-H	Fc1ncc[c]c1Br + [H] (hydrogen atom)	114.1
C-H	Fc1n[c]ccc1Br + [H] (hydrogen atom)	109.5
C-Br	Fc1[c]cccn1 + [Br] (bromine atom)	81.2

CC(=O)Oc1cc(Cl)n[nH]1

bond	radicals formed	bond dissociation enthalpy (kcal/mol)
C-H	CC(=O)Oc1[c]c(Cl)n[nH]1 + [H] (hydrogen atom)	122.9
C-O	CC([O])=O + Clc1c[c][nH]n1	105.5
N-H	CC(=O)OC1=CC(Cl)=N[N]1 + [H] (hydrogen atom)	99.9
C-Cl	CC(=O)Oc1c[c]n[nH]1 + [Cl] (chlorine atom)	99.5
C-H	[CH2]C(=O)Oc1cc(Cl)n[nH]1 + [H] (hydrogen atom)	98.2
C-C	[CH3] (methyl radical) + O=[C]Oc1cc(Cl)n[nH]1	97.0
C-O	C[C]=O (acetyl radical) + [O]c1cc(Cl)n[nH]1	67.0

N#CC(O)C(=O)OCCl

bond	radicals formed	bond dissociation enthalpy (kcal/mol)
O-H	N#CC([O])C(=O)OCCl + [H] (hydrogen atom)	112.2
C-H	N#CC(O)C(=O)O[CH]Cl + [H] (hydrogen atom)	99.5
C-O	N#CC(O)[C]=O + [O]CCl	98.1
C-C	[C]#N + O=C([CH]O)OCCl	96.9
C-O	N#CC(O)C([O])=O + [CH2]Cl	90.4
C-Cl	[CH2]OC(=O)C(O)C#N + [Cl] (chlorine atom)	82.2
C-O	N#C[CH]C(=O)OCCl + [OH] (hydroxyl radical)	81.9
C-H	N#C[C](O)C(=O)OCCl + [H] (hydrogen atom)	78.6
C-C	N#C[CH]O + O=[C]OCCl	77.3